**Calculated heats of reaction (isolated molecules, 298.15 K, from a machine-learned potential, ±4 kJ/mol)**

| reaction | type | reaction enthalpy (kJ/mol) | Gibbs energy of reaction (kJ/mol) |
| --- | --- | --- | --- |
| C=CC(OC(C)=O)c1cccs1 + O (water) -> CC(=O)OC(c1cccs1)C(C)O | addition of water to the C=C bond | -60.2 | -12.4 |
| C=CC(OC(C)=O)c1cccs1 + BrBr (bromine) -> CC(=O)OC(c1cccs1)C(Br)CBr | addition of bromine to the C=C bond | -122.0 | -72.3 |
| C=CC(OC(C)=O)c1cccs1 + [H][H] (hydrogen) -> CCC(OC(C)=O)c1cccs1 | hydrogenation of the C=C bond | -137.0 | -101.2 |
| C=CC(OC(C)=O)c1cccs1 + ClCl (chlorine) -> C=CC(OC(C)=O)c1cc(Cl)cs1 + Cl (hydrogen chloride) | chlorination of the aromatic ring | -117.8 | -115.3 |
| C=CC(OC(C)=O)c1cccs1 + C (methane) -> C=CCOC(C)=O + Cc1cccs1 (2-methylthiophene) | exchange of groups with methane | 18.0 | 4.7 |
| C=CC(OC(C)=O)c1cccs1 + Br (hydrogen bromide) -> CC(=O)OC(c1cccs1)C(C)Br | addition of hydrogen bromide to the C=C bond | -81.6 | -36.2 |
| C=CC(OC(C)=O)c1cccs1 + C (methane) -> C=CC (propene) + CC(=O)OCc1cccs1 | exchange of groups with methane | 16.6 | 6.9 |
| C=CC(OC(C)=O)c1cccs1 + O[N+](=O)[O-] (nitric acid) -> C=CC(OC(C)=O)c1ccc([N+](=O)[O-])s1 + O (water) | nitration of the aromatic ring with nitric acid | -113.4 | -107.1 |
| CN(C)C1CC(C(C)(C)C)CCC1=O + ClCl (chlorine) -> CN(C)C1(Cl)CC(C(C)(C)C)CCC1=O + Cl (hydrogen chloride) | chlorination of a saturated carbon | -142.0 | -138.4 |
| CN(C)C1CC(C(C)(C)C)CCC1=O + O (water) -> CN(C)C1CC(C(C)(C)C)CCC1(O)O | hydration of the carbonyl group | -37.0 | 13.8 |
| CN(C)C1CC(C(C)(C)C)CCC1=O + C (methane) -> CC(C)C (isobutane) + CC1CCC(=O)C(N(C)C)C1 | exchange of groups with methane | 9.3 | -0.1 |
| CN(C)C1CC(C(C)(C)C)CCC1=O + C (methane) -> CC (ethane) + CC(C)C1CCC(=O)C(N(C)C)C1 | exchange of groups with methane | 16.8 | 10.3 |
| CN(C)C1CC(C(C)(C)C)CCC1=O + ClCl (chlorine) -> CN(C)C1CC(C(C)(C)C)CC(Cl)C1=O + Cl (hydrogen chloride) | chlorination of a saturated carbon | -119.6 | -116.9 |
| CN(C)C1CC(C(C)(C)C)CCC1=O + CO (methanol) -> COC1(O)CCC(C(C)(C)C)CC1N(C)C | addition of methanol to the carbonyl group | -42.7 | 14.7 |
| CN(C)C1CC(C(C)(C)C)CCC1=O + CN (methylamine) -> CN=C1CCC(C(C)(C)C)CC1N(C)C + O (water) | imine formation with methylamine | -4.1 | 0.8 |
| CN(C)C1CC(C(C)(C)C)CCC1=O + [H][H] (hydrogen) -> CN(C)C1CC(C(C)(C)C)CCC1O | hydrogenation of the C=O bond | -69.2 | -31.1 |
| C=CC(OC=CC1CC1)c1ccc([N+](=O)[O-])cc1 + Cl (hydrogen chloride) -> C=CC(OCC(Cl)C1CC1)c1ccc([N+](=O)[O-])cc1 | addition of hydrogen chloride to the C=C bond | -54.6 | -7.7 |
| C=CC(OC=CC1CC1)c1ccc([N+](=O)[O-])cc1 + C (methane) -> C=C (ethylene) + CC(OC=CC1CC1)c1ccc([N+](=O)[O-])cc1 | exchange of groups with methane | 15.0 | 12.9 |
| C=CC(OC=CC1CC1)c1ccc([N+](=O)[O-])cc1 + [H][H] (hydrogen) -> C=CC(OC=CCCC)c1ccc([N+](=O)[O-])cc1 | opening of the three-membered ring with hydrogen | -148.3 | -114.9 |
| C=CC(OC=CC1CC1)c1ccc([N+](=O)[O-])cc1 + ClCl (chlorine) -> C=CC(OC=CC1CC1)c1ccc([N+](=O)[O-])cc1Cl + Cl (hydrogen chloride) | chlorination of the aromatic ring | -115.6 | -110.5 |
| C=CC(OC=CC1CC1)c1ccc([N+](=O)[O-])cc1 + Br (hydrogen bromide) -> O=[N+]([O-])c1ccc(C(CCBr)OC=CC2CC2)cc1 | addition of hydrogen bromide to the C=C bond | -72.6 | -23.4 |
| C=CC(OC=CC1CC1)c1ccc([N+](=O)[O-])cc1 + [H][H] (hydrogen) -> C=CC(OCCC1CC1)c1ccc([N+](=O)[O-])cc1 | hydrogenation of the C=C bond | -106.7 | -68.6 |
| C=CC(OC=CC1CC1)c1ccc([N+](=O)[O-])cc1 + ClCl (chlorine) -> C=CC(OC=CC1(Cl)CC1)c1ccc([N+](=O)[O-])cc1 + Cl (hydrogen chloride) | chlorination of a saturated carbon | -121.5 | -116.3 |
| C=CC(OC=CC1CC1)c1ccc([N+](=O)[O-])cc1 + ClCl (chlorine) -> C=CC(Cl)(OC=CC1CC1)c1ccc([N+](=O)[O-])cc1 + Cl (hydrogen chloride) | chlorination of a saturated carbon | -127.1 | -123.5 |